Reaction energies, computed (gas phase, 298.15 K, ±3 kJ/mol):

reaction: ΔH (kJ/mol), ΔG (kJ/mol)
- CCOC(=O)CO → CCOC(=O)C=O + [H][H]: 108, 71
- CSc1nc(C=O)co1 + ClCl → CSc1nc(C=O)c(Cl)o1 + Cl: -102, -101
- C=C(OC(C)=O)C1CO1 + BrBr → CC(=O)OC(Br)(CBr)C1CO1: -106, -55
- CC(=O)C1CC(S)CO1 + C#N → CC(O)(C#N)C1CC(S)CO1: -64, -14
- SN1CCOCC1 + ClCl → SN1CCOC(Cl)C1 + Cl: -134, -132
- CCCC(N)CCN + C → CCCC(C)N + CCN: 9, 0
- CC(=O)CC(=O)CS + C#N → CC(=O)CC(O)(C#N)CS: -59, -8
- O=C1CCCC1C1CC1 + O → OC1(O)CCCC1C1CC1: -19, 30